**Enthalpies of isomers (computed, gas phase, 298.15 K, ±0.9 kJ/mol)**

C11H13NO

isomer,ΔH relative to the lowest isomer listed (kJ/mol)
CO/C=C/C=N/Cc1ccccc1,0.0
CO/C=C\C=N\Cc1ccccc1,10.3
CO/C=C/C=N\Cc1ccccc1,10.9
CO/C=C\C=N/Cc1ccccc1,22.5

C10H11NO

isomer,ΔH relative to the lowest isomer listed (kJ/mol)
CC(=O)C/C=C/C=C/C=C\C#N,0.0
CC(=O)C/C=C/C=C/C=C/C#N,2.1
CC(=O)C/C=C/C=C\C=C\C#N,8.3
CC(=O)C/C=C/C=C\C=C/C#N,8.5